# Calculated isomers (gas phase, 298.15 K)

## C12H16N2O (±0.011 eV)

| isomer | relative enthalpy (eV) |
| --- | --- |
| CCc1ccc2c(n1)CC[C@H]2C/C=N/O | 0.000 |
| CCc1ccc2c(n1)CC[C@H]2C/C=N\O | 0.018 |

## C9H12N2O3 (±0.03 eV)

| isomer | relative enthalpy (eV) |
| --- | --- |
| COC(=O)c1cc(O)nc(N(C)C)c1 | 0.000 |
| CC(=O)NCC(=O)NCc1ccco1 | 0.068 |
| COC(=O)[C@](N)(O)Cc1ccncc1 | 0.113 |
| O=C(O)OCC[C@H]1CCc2cn[nH]c21 | 0.312 |
| CO[C@H](N)Cc1ccc([N+](=O)[O-])cc1 | 3.161 |